Conformers, computed (gas phase, atoms numbered as in the SMILES, hydrogens last, ±0.004 eV)

**CC(=O)O[C@@H]1N[C@H]1C1CCC1**

conformer: shape, ΔE (eV)
- 1: C1-C2-O4-C5 175°; C2-O4-C5-N6 -89°; N6-C7-C8-C9 -86°, 0.000
- 2: C1-C2-O4-C5 175°; C2-O4-C5-N6 -91°; N6-C7-C8-C9 -65°, 0.003
- 3: C1-C2-O4-C5 -180°; C2-O4-C5-N6 161°; N6-C7-C8-C9 -68°, 0.010
- 4: C1-C2-O4-C5 -179°; C2-O4-C5-N6 162°; N6-C7-C8-C9 43°, 0.028
- 5: C1-C2-O4-C5 -179°; C2-O4-C5-N6 159°; N6-C7-C8-C9 -87°, 0.028

**C#C[C@@H]1CC[C@@]2(NCc3cccc(C)n3)CNN[C@H]12**

- 1: C5-C6-N7-C8 74°; C6-N7-C8-C9 -154°; N7-C8-C9-C10 -136°; hydrogen bond N7-H···N15 2.19 Å, 0.000
- 2: C5-C6-N7-C8 71°; C6-N7-C8-C9 115°; N7-C8-C9-C10 -13°, 0.004
- 3: C5-C6-N7-C8 68°; C6-N7-C8-C9 -83°; N7-C8-C9-C10 140°, 0.011
- 4: C5-C6-N7-C8 49°; C6-N7-C8-C9 66°; N7-C8-C9-C10 72°, 0.085

**C#C[C@@H]1CC[C@]2(NCc3cccc(C)n3)CNN[C@H]12**

- 1: C5-C6-N7-C8 -75°; C6-N7-C8-C9 -92°; N7-C8-C9-C10 170°, 0.000
- 2: C5-C6-N7-C8 -53°; C6-N7-C8-C9 164°; N7-C8-C9-C10 131°, 0.002
- 3: C5-C6-N7-C8 -62°; C6-N7-C8-C9 -164°; N7-C8-C9-C10 -136°, 0.010
- 4: C5-C6-N7-C8 -75°; C6-N7-C8-C9 -91°; N7-C8-C9-C10 167°, 0.020
- 5: C5-C6-N7-C8 63°; C6-N7-C8-C9 -160°; N7-C8-C9-C10 -142°; hydrogen bond N7-H···N15 2.21 Å, 0.033

**CNc1cccc(NC(=O)c2cnon2)c1**

- 1: C1-N2-C3-C4 165°; C6-C7-N8-C9 -180°; C7-N8-C9-O10 1°; N8-C9-C11-C12 -180°, 0.000
- 2: C1-N2-C3-C4 17°; C6-C7-N8-C9 -178°; C7-N8-C9-O10 0°; N8-C9-C11-C12 180°, 0.003
- 3: C1-N2-C3-C4 -165°; C6-C7-N8-C9 1°; C7-N8-C9-O10 0°; N8-C9-C11-C12 180°, 0.027
- 4: C1-N2-C3-C4 -17°; C6-C7-N8-C9 0°; C7-N8-C9-O10 0°; N8-C9-C11-C12 180°, 0.041
- 5: C1-N2-C3-C4 -167°; C6-C7-N8-C9 178°; C7-N8-C9-O10 -1°; N8-C9-C11-C12 -29°, 0.292

**CO[C@@H]1C[C@@H]2[C@@H](C)C[C@](Cl)(OC(F)(F)F)[C@H]2C1**

- 1: C1-O2-C3-C4 -165°; C8-C9-O11-C12 -158°; C9-O11-C12-F13 74°, 0.000
- 2: C1-O2-C3-C4 -71°; C8-C9-O11-C12 -158°; C9-O11-C12-F13 -167°, 0.011
- 3: C1-O2-C3-C4 -164°; C8-C9-O11-C12 41°; C9-O11-C12-F13 -89°, 0.038
- 4: C1-O2-C3-C4 -70°; C8-C9-O11-C12 41°; C9-O11-C12-F13 153°, 0.046
- 5: C1-O2-C3-C4 67°; C8-C9-O11-C12 -158°; C9-O11-C12-F13 -167°, 0.104

**CO[C@@H]1C[C@@H]2[C@@H](C1)[C@@](Cl)(OC(F)(F)F)C[C@@H]2C**

- 1: C1-O2-C3-C4 -79°; C6-C8-O10-C11 151°; C8-O10-C11-F12 164°, 0.000
- 2: C1-O2-C3-C4 -173°; C6-C8-O10-C11 -170°; C8-O10-C11-F12 -35°, 0.038
- 3: C1-O2-C3-C4 -174°; C6-C8-O10-C11 -91°; C8-O10-C11-F12 -86°, 0.084
- 4: C1-O2-C3-C4 56°; C6-C8-O10-C11 151°; C8-O10-C11-F12 44°, 0.091
- 5: C1-O2-C3-C4 -78°; C6-C8-O10-C11 -61°; C8-O10-C11-F12 -19°, 0.121